# Geometry (calculated, isolated molecules, Å, at the energy minimum)

45
C17H22O5S
H -2.6818 3.4199 -0.2166
H -0.1333 -5.5306 -0.3263
O 2.0642 -1.0715 2.4651
C 0.8718 -2.6127 1.1036
H 0.0052 3.4001 -3.4135
C -1.2552 2.0257 -1.5846
S 1.1418 2.8401 0.2551
H 1.7539 -0.6044 4.4644
C -1.0500 3.6227 -3.2797
H 0.1870 -4.4955 -3.2500
H 3.2717 -1.4440 4.1130
C 0.5739 -3.9704 0.9564
H -1.6354 3.0416 -3.9864
H -0.1822 0.0821 1.9417
C -1.6779 0.3556 0.3067
H -1.8275 -0.3619 -0.4965
H 1.8096 0.0238 0.4881
H -0.2501 4.7786 -0.1134
H 0.7911 0.1377 -0.9439
H -1.3118 -4.9973 -2.4773
C 0.0844 -4.4746 -0.2362
H 0.7362 -4.6195 1.8046
H -1.1743 -3.3823 -3.1825
C -0.3326 1.9740 0.7992
O -1.4429 3.3099 -1.9364
C -0.2535 0.4282 0.9127
C 0.1458 -2.2697 -1.1584
C 0.8381 -0.2377 0.0772
C 0.5912 4.5348 0.5311
H 0.3191 4.6827 1.5742
O -0.8482 1.1826 -2.3393
C 1.3967 -2.2369 2.4472
C 2.5690 -0.6982 3.7510
C -1.5924 1.8261 -0.1201
H -0.6783 2.4145 1.7356
H -1.2409 4.6825 -3.4006
H -0.0427 -1.5917 -1.9829
O -2.7160 2.5827 0.2550
H -2.4527 0.2423 1.0611
H 3.0615 0.2559 3.6007
H 1.4277 5.1848 0.2856
C -0.1344 -3.6241 -1.3181
C -0.6415 -4.1529 -2.6287
C 0.6524 -1.7330 0.0280
O 1.2630 -2.9200 3.4344

Structure: COC(=O)c1ccc(C)cc1C[C@@H]1C[C@](O)(C(=O)OC)[C@@H]1SC

22
C6H13NOS
H -2.5864 -1.4617 -1.7342
C 0.2514 1.8670 0.1540
O -1.0184 -0.3689 -1.0882
H 2.0059 0.7177 -0.3484
H 0.4094 1.3419 2.2780
C -1.6295 -1.6292 -1.2482
H -1.2219 1.2331 1.6337
C 0.2426 -0.4466 -0.4521
H 1.4873 -1.8472 1.5174
C -0.1731 1.0621 1.4003
H -0.7741 -1.0423 1.3692
H -1.0151 -2.2816 -1.8749
H -1.8026 -2.1236 -0.2885
S 1.1812 1.2847 -2.4602
N 1.3393 -0.8580 1.6736
H -0.1216 1.2149 -2.7558
C 0.9906 0.8526 -0.7206
H 1.3128 -0.7200 2.6751
H 0.7938 -1.3236 -0.8076
C 0.0783 -0.4244 1.0710
H -0.6255 2.2268 -0.3817
H 0.8755 2.7263 0.3880

Structure: CO[C@@H]1[C@@H](N)CC[C@@H]1S

22
C6H13NOS
H 1.8815 -1.2885 -2.3117
H -0.4150 -1.2480 -1.0139
C -0.2169 -0.3923 -0.3596
H -0.2319 1.3038 1.7511
C 1.2132 0.1517 -0.5217
H 2.4605 -0.0138 1.2555
H 2.0122 1.6394 0.8827
C 0.4138 0.4253 1.7826
S 2.3931 -1.1071 -1.0877
H 0.6629 0.2226 2.8214
H -2.0310 -1.8271 1.3197
N -1.6450 -0.9587 1.6653
H -0.5147 1.1233 -2.5198
C 1.6451 0.6160 0.8947
O -1.1691 0.6281 -0.6056
H 1.2236 0.9772 -1.2289
H 0.2719 -1.6519 1.2871
H -2.1530 1.6208 -2.0612
H -2.2527 -0.2178 1.3371
H -1.8149 -0.0843 -2.4379
C -0.3161 -0.7443 1.1296
C -1.4175 0.8257 -1.9788

Structure: CO[C@@H]1[C@H](N)CC[C@H]1S

16
C4H7BO4
O -1.9797 -1.2986 1.2601
H -3.4730 0.2233 0.4940
H -0.7423 -2.2181 -0.8753
H 1.2395 -0.5909 -1.5384
H 3.7597 1.1351 0.6176
O 2.9874 0.5695 0.7413
B 0.3900 -0.3953 -0.7280
C -1.9844 -0.8465 0.1437
O 2.0148 2.4665 0.0543
H -0.1899 1.2349 0.6337
H -1.3667 -0.9429 -1.9094
C 1.9147 1.3214 0.4101
C -0.9758 -1.1505 -0.9122
O -2.8978 0.0602 -0.2645
C 0.6447 0.5454 0.4986
H 0.6588 -0.1134 1.3744

Structure: O=C(O)CBCC(=O)O

21
C8H10O3
H -0.4975 -1.1249 -3.5189
C 0.3179 0.6369 1.0467
C -0.3847 -0.7194 -0.8714
H 1.1762 2.2298 2.4444
H -1.4305 -2.7185 -3.4506
H -1.4780 -2.6062 -1.0220
H 0.0845 0.0244 -1.5035
O 0.3273 0.7765 2.2648
H 1.7377 1.1500 -0.4678
C -0.9743 -1.8934 -2.9250
O 1.6526 3.0012 2.0700
H 0.2465 2.0358 -0.5720
H -1.6600 -0.9514 2.1071
C -0.3522 -0.5488 0.4687
C 0.9806 1.6509 0.1360
C -0.9529 -1.4838 1.4732
O 2.1836 3.6809 0.0275
H -0.1799 -1.8776 2.1319
H -1.4644 -2.3148 0.9998
C 1.6625 2.8742 0.7478
C -0.9950 -1.8218 -1.5870

Structure: C=C/C=C(\C)C(=O)CC(=O)O

23
C8H14O
H -1.6131 1.6772 0.7846
C 1.3579 -0.8271 1.1299
H 1.5673 0.9336 2.4363
H 2.3117 -1.2373 1.4550
C 0.7919 0.3786 1.9109
C 0.4237 1.0456 0.5637
H -3.1971 -1.4733 0.2488
H 0.7219 2.0895 0.4567
H -3.5057 0.2383 0.6182
H -3.0127 -0.2410 -1.0204
H -1.1651 1.2198 -0.8700
H -0.0322 0.1775 2.5915
H 2.5550 0.0827 -2.6393
C 1.6286 -0.4749 -2.5845
C 1.3776 0.0386 -0.1557
H 0.0267 -1.1442 -1.4134
O -1.5284 -0.3462 0.4199
H 1.2779 -0.9448 -3.4921
C -2.8810 -0.4541 0.0452
C 0.9516 -0.5784 -1.4399
H 0.6234 -1.6251 1.0485
H 2.3554 0.5070 -0.2829
C -1.0352 0.9582 0.1889

Structure: C=C[C@@H]1CC[C@@H]1COC